# Conformers (computed, isolated molecules, atoms numbered as in the SMILES, hydrogens last, ±0.4 kJ/mol)

## O=C=C(CO)CC(=O)O

| conformer | shape | ΔE (kJ/mol) |
| --- | --- | --- |
| 1 | C2-C3-C4-O5 -89°; C3-C4-O5-H12 -47°; C2-C3-C6-C7 114°; C3-C6-C7-O8 14°; C6-C7-O9-H15 -178°; hydrogen bond O5-H···O8 1.95 Å | 0.00 |
| 2 | C2-C3-C4-O5 123°; C3-C4-O5-H12 -36°; C2-C3-C6-C7 -93°; C3-C6-C7-O8 -2°; C6-C7-O9-H15 179°; hydrogen bond O5-H···O8 2.12 Å | 1.61 |
| 3 | C2-C3-C4-O5 -117°; C3-C4-O5-H12 63°; C2-C3-C6-C7 -110°; C3-C6-C7-O8 1°; C6-C7-O9-H15 179° | 6.02 |
| 4 | C2-C3-C4-O5 -115°; C3-C4-O5-H12 -164°; C2-C3-C6-C7 -116°; C3-C6-C7-O8 1°; C6-C7-O9-H15 180° | 10.02 |

## O=C=C(CO)c1cccs1

| conformer | shape | ΔE (kJ/mol) |
| --- | --- | --- |
| 1 | C2-C3-C4-O5 113°; C3-C4-O5-H13 -56°; C2-C3-C6-C7 -163° | 0.00 |
| 2 | C2-C3-C4-O5 112°; C3-C4-O5-H13 -59°; C2-C3-C6-C7 35° | 0.80 |
| 3 | C2-C3-C4-O5 -105°; C3-C4-O5-H13 -176°; C2-C3-C6-C7 154° | 6.45 |

## O=C=C(COc1ccccc1)C(=O)O

| conformer | shape | ΔE (kJ/mol) |
| --- | --- | --- |
| 1 | C2-C3-C4-O5 -57°; C3-C4-O5-C6 -70°; C4-O5-C6-C7 -9°; C2-C3-C12-O13 180°; C3-C12-O14-H22 180° | 0.00 |
| 2 | C2-C3-C4-O5 -80°; C3-C4-O5-C6 -179°; C4-O5-C6-C7 4°; C2-C3-C12-O13 -180°; C3-C12-O14-H22 -180° | 3.60 |
| 3 | C2-C3-C4-O5 0°; C3-C4-O5-C6 179°; C4-O5-C6-C7 1°; C2-C3-C12-O13 -180°; C3-C12-O14-H22 -180° | 3.69 |
| 4 | C2-C3-C4-O5 -93°; C3-C4-O5-C6 -177°; C4-O5-C6-C7 180°; C2-C3-C12-O13 0°; C3-C12-O14-H22 -179° | 8.87 |

## O=C=C(COc1ccccc1)C1CCC1

| conformer | shape | ΔE (kJ/mol) |
| --- | --- | --- |
| 1 | C2-C3-C4-O5 -117°; C3-C4-O5-C6 68°; C4-O5-C6-C7 -165°; C2-C3-C12-C13 -5° | 0.00 |
| 2 | C2-C3-C4-O5 -120°; C3-C4-O5-C6 71°; C4-O5-C6-C7 12°; C2-C3-C12-C13 106° | 2.16 |
| 3 | C2-C3-C4-O5 -111°; C3-C4-O5-C6 -174°; C4-O5-C6-C7 -5°; C2-C3-C12-C13 -5° | 3.26 |
| 4 | C2-C3-C4-O5 98°; C3-C4-O5-C6 176°; C4-O5-C6-C7 -178°; C2-C3-C12-C13 120° | 3.55 |
| 5 | C2-C3-C4-O5 -109°; C3-C4-O5-C6 -177°; C4-O5-C6-C7 0°; C2-C3-C12-C13 -112° | 3.64 |